Calculated conformers (isolated molecules, atoms numbered as in the SMILES, hydrogens last, from a machine-learned potential, ±0.1 kcal/mol)

NC(=O)[C@H](C=O)S(=O)(=O)c1cc2c(Cl)nnnc2c(C=O)c1F:

conformer	shape	ΔE (kcal/mol)
1	H24-N1-C2-O3 0°; N1-C2-C4-C5 14°; C2-C4-C5-O6 -12°; C2-C4-S7-O8 55°; C4-S7-C10-C11 120°; hydrogen bond N1-H···O6 1.96 Å	0.00
2	H24-N1-C2-O3 4°; N1-C2-C4-C5 168°; C2-C4-C5-O6 155°; C2-C4-S7-O8 -62°; C4-S7-C10-C11 -119°; hydrogen bond N1-H···O8 2.07 Å	0.12
3	H24-N1-C2-O3 -7°; N1-C2-C4-C5 -46°; C2-C4-C5-O6 45°; C2-C4-S7-O8 -76°; C4-S7-C10-C11 -134°; hydrogen bond N1-H···O6 2.01 Å	1.44
4	H24-N1-C2-O3 13°; N1-C2-C4-C5 -166°; C2-C4-C5-O6 -120°; C2-C4-S7-O8 -49°; C4-S7-C10-C11 107°; hydrogen bond N1-H···O8 2.20 Å	1.72

O=C1NC(=O)[C@H](c2ccc([N+](=O)[O-])cc2)[C@H]1CF:

conformer	shape	ΔE (kcal/mol)
1	C4-C6-C7-C8 -48°; C9-C10-N11-O12 0°; C6-C16-C17-F18 53°	0.00
2	C4-C6-C7-C8 152°; C9-C10-N11-O12 -2°; C6-C16-C17-F18 -60°	0.95
3	C4-C6-C7-C8 -31°; C9-C10-N11-O12 -2°; C6-C16-C17-F18 -61°	0.97
4	C4-C6-C7-C8 -45°; C9-C10-N11-O12 -179°; C6-C16-C17-F18 -166°	3.66
5	C4-C6-C7-C8 -82°; C9-C10-N11-O12 0°; C6-C16-C17-F18 178°	3.84

CC#CCSCCO:

conformer	shape	ΔE (kcal/mol)
1	C3-C4-S5-C6 -57°; C4-S5-C6-C7 -68°; S5-C6-C7-O8 -57°; C6-C7-O8-H18 46°	0.00
2	C3-C4-S5-C6 -80°; C4-S5-C6-C7 64°; S5-C6-C7-O8 54°; C6-C7-O8-H18 -56°	0.38
3	C3-C4-S5-C6 88°; C4-S5-C6-C7 -79°; S5-C6-C7-O8 76°; C6-C7-O8-H18 -70°	0.90
4	C3-C4-S5-C6 46°; C4-S5-C6-C7 69°; S5-C6-C7-O8 -64°; C6-C7-O8-H18 -47°	1.48
5	C3-C4-S5-C6 177°; C4-S5-C6-C7 74°; S5-C6-C7-O8 57°; C6-C7-O8-H18 -49°	1.49

CCOC(=O)c1c(C(=O)O[C@H]2CCCNCC2)cnnc1B(O)O:

conformer	shape	ΔE (kcal/mol)
1	C1-C2-O3-C4 -179°; C2-O3-C4-O5 -1°; O3-C4-C6-C7 -98°; C6-C7-C8-O9 13°; C7-C8-O10-C11 179°; hydrogen bond O24-H···N20 2.18 Å	0.00
2	C1-C2-O3-C4 82°; C2-O3-C4-O5 0°; O3-C4-C6-C7 100°; C6-C7-C8-O9 -15°; C7-C8-O10-C11 179°; hydrogen bond O24-H···N20 2.17 Å	0.46
3	C1-C2-O3-C4 -83°; C2-O3-C4-O5 -1°; O3-C4-C6-C7 -100°; C6-C7-C8-O9 15°; C7-C8-O10-C11 -179°; hydrogen bond O24-H···N20 2.18 Å	0.71
4	C1-C2-O3-C4 -172°; C2-O3-C4-O5 -4°; O3-C4-C6-C7 103°; C6-C7-C8-O9 162°; C7-C8-O10-C11 175°; hydrogen bond O24-H···N20 2.17 Å	1.90
5	C1-C2-O3-C4 178°; C2-O3-C4-O5 6°; O3-C4-C6-C7 67°; C6-C7-C8-O9 18°; C7-C8-O10-C11 -179°	8.53

CC#CNC(=S)NC(N)=O:

conformer	shape	ΔE (kcal/mol)
1	C3-N4-C5-S6 180°; N4-C5-N7-C8 -180°; C5-N7-C8-N9 0°; N7-C8-N9-H16 -180°	0.00
2	C3-N4-C5-S6 1°; N4-C5-N7-C8 0°; C5-N7-C8-N9 -180°; N7-C8-N9-H16 -21°; hydrogen bond N4-H···O10 1.81 Å	1.43
3	C3-N4-C5-S6 0°; N4-C5-N7-C8 179°; C5-N7-C8-N9 2°; N7-C8-N9-H16 -179°	5.27

C/N=C(/CP(C)C)OC:

conformer	shape	ΔE (kcal/mol)
1	N2-C3-C4-P5 97°; C3-C4-P5-C6 -73°; N2-C3-O8-C9 176°	0.00
2	N2-C3-C4-P5 -85°; C3-C4-P5-C6 67°; N2-C3-O8-C9 -166°	0.82
3	N2-C3-C4-P5 -10°; C3-C4-P5-C6 176°; N2-C3-O8-C9 177°	1.20
4	N2-C3-C4-P5 -1°; C3-C4-P5-C6 53°; N2-C3-O8-C9 -179°	2.78
5	N2-C3-C4-P5 -81°; C3-C4-P5-C6 -71°; N2-C3-O8-C9 -157°	3.20